## Computed conformers (isolated molecules, atoms numbered as in the SMILES, hydrogens last, machine-learned potential, ±0.1 kcal/mol)

### Clc1ccc(Oc2ccccc2)o1

conformer,shape,energy above the lowest (kcal/mol)
1,C4-C5-O6-C7 111°; C5-O6-C7-C8 -10°,0.00
2,C4-C5-O6-C7 -3°; C5-O6-C7-C8 101°,1.01

### CS(=O)(=O)[C@H]1NC(=O)[C@H]1OC(F)(F)F

conformer,shape,energy above the lowest (kcal/mol)
1,C1-S2-C5-N6 -53°; C7-C9-O10-C11 -150°; C9-O10-C11-F12 -53°,0.00
2,C1-S2-C5-N6 -171°; C7-C9-O10-C11 -145°; C9-O10-C11-F12 62°,1.57
3,C1-S2-C5-N6 -171°; C7-C9-O10-C11 -109°; C9-O10-C11-F12 56°,1.86